# Enthalpies of isomers (computed, isolated molecules, 298.15 K, from a machine-learned potential, ±0.011 eV)

## C17H20F2N2O3

isomer,relative enthalpy (eV)
CC(C)N1COC[C@H]1[C@H](OC=O)n1ccc2ccc(C(F)F)cc21,0.000
CC(C)N1COC[C@H]1[C@@H](OC=O)n1ccc2ccc(C(F)F)cc21,0.026

## C7H12OS

isomer,relative enthalpy (eV)
CSC/C=C/CC(C)=O,0.000
CSC/C=C\CC(C)=O,0.063